**Bond strengths, calculated (gas phase, 298.15 K, from a machine-learned potential, ±2 kJ/mol)**

CC(=O)c1ncnc2nc(S(N)(=O)=O)[nH]c12

bond: radicals formed, bond dissociation enthalpy (kJ/mol)
- C-C: [CH3] + NS(=O)(=O)c1nc2ncnc([C]=O)c2[nH]1, 385.8
- C-C: C[C]=O + NS(=O)(=O)c1nc2ncn[c]c2[nH]1, 399.0
- C-S: CC(=O)c1ncnc2n[c][nH]c12 + N[S](=O)=O, 350.4
- N-S: CC(=O)c1ncnc2nc([S](=O)=O)[nH]c12 + [NH2], 338.9
- C-H: [CH2]C(=O)c1ncnc2nc(S(N)(=O)=O)[nH]c12 + [H], 399.3
- C-H: CC(=O)c1n[c]nc2nc(S(N)(=O)=O)[nH]c12 + [H], 460.8
- N-H: CC(=O)c1ncnc2nc(S([NH])(=O)=O)[nH]c12 + [H], 456.3
- N-H: CC(=O)c1ncnc2c1[N]C(S(N)(=O)=O)=N2 + [H], 477.3

CC(=O)c1ncno1

- C-C: [CH3] + O=[C]c1ncno1, 377.4
- C-C: C[C]=O + [c]1ncno1, 423.0
- C-H: [CH2]C(=O)c1ncno1 + [H], 399.6
- C-H: CC(=O)c1n[c]no1 + [H], 500.1

CC(=O)c1nn[nH]c1C

- C-C: [CH3] + Cc1[nH]nnc1[C]=O, 370.0
- C-C: C[C]=O + Cc1[c]nn[nH]1, 451.3
- C-C: CC(=O)c1[c][nH]nn1 + [CH3], 485.4
- C-H: [CH2]C(=O)c1nn[nH]c1C + [H], 401.4
- N-H: CC(=O)C1=C(C)[N]N=N1 + [H], 445.6
- C-H: [CH2]c1[nH]nnc1C(C)=O + [H], 379.3

CC(=O)c1nncnc1CC(O)F

- C-C: [CH3] + O=[C]c1nncnc1CC(O)F, 378.5
- C-C: C[C]=O + OC(F)Cc1[c]nncn1, 391.5
- C-C: CC(=O)c1[c]ncnn1 + [CH2]C(O)F, 430.6
- C-C: [CH2]c1ncnnc1C(C)=O + O[CH]F, 347.5
- C-O: CC(=O)c1nncnc1C[CH]F + [OH], 449.3
- C-F: CC(=O)c1nncnc1C[CH]O + [F], 488.6
- C-H: [CH2]C(=O)c1nncnc1CC(O)F + [H], 399.3
- C-H: CC(=O)c1nn[c]nc1CC(O)F + [H], 463.1
- C-H: CC(=O)c1nncnc1[CH]C(O)F + [H], 389.4
- C-H: CC(=O)c1nncnc1C[C](O)F + [H], 414.0
- O-H: CC(=O)c1nncnc1CC([O])F + [H], 453.2

CC(=O)c1nncnc1OC(=O)O

- C-C: [CH3] + O=[C]c1nncnc1OC(=O)O, 376.1
- C-C: C[C]=O + O=C(O)Oc1[c]nncn1, 390.5
- C-O: CC(=O)c1[c]ncnn1 + [O]C(=O)O, 405.5
- C-O: CC(=O)c1nncnc1[O] + O=[C]O, 349.1
- C-O: CC(=O)c1nncnc1O[C]=O + [OH], 470.8
- C-H: [CH2]C(=O)c1nncnc1OC(=O)O + [H], 400.3
- C-H: CC(=O)c1nn[c]nc1OC(=O)O + [H], 465.0
- O-H: CC(=O)c1nncnc1OC([O])=O + [H], 469.8

CC(=O)c1nnn[nH]1

- C-C: [CH3] + O=[C]c1nnn[nH]1, 386.4
- C-C: C[C]=O + [c]1nnn[nH]1, 447.5
- C-H: [CH2]C(=O)c1nnn[nH]1 + [H], 399.7
- N-H: CC(=O)C1=NN=N[N]1 + [H], 484.0